Computed vibrations (gas phase, harmonic)

COc1ccc([SiH2]CCC#N)cc1, C10H13NOSi:

Harmonic vibrations (cm^-1): 24, 34, 52, 86, 96, 146, 165, 198, 246, 271, 283, 336, 358, 376, 413, 492, 521, 530, 563, 621, 638, 660, 698, 729, 806, 814, 832, 840, 851, 907, 945, 955, 965, 986, 1031, 1037, 1077, 1128, 1144, 1170, 1183, 1199, 1206, 1213, 1286, 1309, 1320, 1344, 1360, 1432, 1455, 1480, 1482, 1507, 1517, 1544, 1610, 1647, 2239, 2258, 2294, 3025, 3042, 3056, 3092, 3095, 3105, 3161, 3162, 3171, 3205, 3220
Zero-point energy: 540 kJ/mol
Entropy at 298.15 K (vibrations below 60 cm^-1 counted as 60): 490.7 J/(mol K)
Rotational constants (GHz): 1.251, 0.381, 0.328

COc1ccc([SiH2]CCC(=O)O)cc1, C10H14O3Si:

Harmonic vibrations (cm^-1): 5, 22, 25, 71, 85, 104, 122, 161, 179, 236, 273, 275, 333, 360, 411, 430, 491, 519, 521, 569, 619, 631, 640, 649, 688, 713, 736, 783, 813, 826, 844, 859, 898, 947, 956, 958, 985, 1031, 1072, 1078, 1127, 1144, 1148, 1166, 1182, 1204, 1213, 1218, 1285, 1316, 1318, 1321, 1342, 1414, 1430, 1459, 1471, 1480, 1507, 1517, 1543, 1610, 1646, 1819, 2226, 2237, 3024, 3038, 3046, 3076, 3093, 3095, 3158, 3160, 3166, 3203, 3218, 3773
Zero-point energy: 582 kJ/mol
Entropy at 298.15 K (vibrations below 60 cm^-1 counted as 60): 518.2 J/(mol K)
Rotational constants (GHz): 0.993, 0.256, 0.230

COc1ccc([SiH2]CCCO)cc1, C10H16O2Si:

Harmonic vibrations (cm^-1): 32, 41, 70, 89, 101, 118, 153, 186, 244, 269, 291, 307, 333, 355, 394, 413, 487, 498, 523, 558, 618, 638, 658, 692, 731, 802, 813, 833, 842, 860, 875, 921, 964, 978, 985, 1004, 1032, 1042, 1078, 1110, 1125, 1132, 1141, 1183, 1203, 1210, 1213, 1272, 1282, 1317, 1320, 1341, 1385, 1390, 1423, 1429, 1453, 1480, 1490, 1507, 1517, 1518, 1542, 1609, 1645, 2204, 2262, 3010, 3016, 3023, 3023, 3055, 3063, 3091, 3092, 3157, 3158, 3167, 3201, 3217, 3809
Zero-point energy: 632 kJ/mol
Entropy at 298.15 K (vibrations below 60 cm^-1 counted as 60): 498.9 J/(mol K)
Rotational constants (GHz): 1.351, 0.354, 0.330

COc1ccc([SiH2]CO)cc1, C8H12O2Si:

Harmonic vibrations (cm^-1): 26, 49, 86, 109, 149, 172, 238, 268, 282, 336, 338, 377, 414, 493, 525, 558, 624, 639, 670, 702, 736, 810, 819, 832, 845, 887, 949, 961, 986, 1031, 1038, 1077, 1127, 1142, 1163, 1183, 1205, 1213, 1285, 1294, 1320, 1343, 1393, 1431, 1476, 1480, 1508, 1517, 1543, 1609, 1646, 2232, 2248, 3003, 3026, 3092, 3096, 3162, 3165, 3166, 3204, 3219, 3806
Zero-point energy: 480 kJ/mol
Entropy at 298.15 K (vibrations below 60 cm^-1 counted as 60): 452.5 J/(mol K)
Rotational constants (GHz): 2.265, 0.450, 0.420

COc1ccc([SiH2]CS)cc1, C8H12OSSi:

Harmonic vibrations (cm^-1): 24, 41, 80, 103, 140, 173, 213, 236, 260, 279, 332, 355, 412, 491, 522, 545, 609, 636, 651, 689, 730, 777, 795, 814, 830, 842, 863, 936, 949, 960, 984, 1031, 1078, 1127, 1138, 1146, 1182, 1183, 1204, 1214, 1286, 1322, 1342, 1432, 1436, 1480, 1507, 1517, 1543, 1609, 1647, 2226, 2253, 2689, 3025, 3053, 3095, 3110, 3162, 3166, 3170, 3205, 3220
Zero-point energy: 467 kJ/mol
Entropy at 298.15 K (vibrations below 60 cm^-1 counted as 60): 463.6 J/(mol K)
Rotational constants (GHz): 1.729, 0.385, 0.351

COc1ccc([SiH2]CSC)cc1, C9H14OSSi:

Harmonic vibrations (cm^-1): 35, 36, 61, 93, 121, 138, 163, 171, 214, 256, 274, 286, 340, 352, 412, 491, 520, 543, 612, 637, 652, 689, 729, 733, 781, 795, 814, 828, 842, 878, 949, 958, 979, 982, 984, 1032, 1078, 1121, 1127, 1146, 1161, 1183, 1204, 1213, 1286, 1320, 1342, 1356, 1417, 1431, 1473, 1480, 1491, 1507, 1517, 1543, 1609, 1646, 2216, 2248, 3025, 3038, 3043, 3094, 3098, 3132, 3145, 3160, 3164, 3174, 3204, 3219
Zero-point energy: 544 kJ/mol
Entropy at 298.15 K (vibrations below 60 cm^-1 counted as 60): 493.2 J/(mol K)
Rotational constants (GHz): 1.324, 0.375, 0.333